Calculated conformers (gas phase, atoms numbered as in the SMILES, hydrogens last, from a machine-learned potential, ±0.4 kJ/mol)

**CSC(=O)C(=O)C1CCC1**

conformer	shape	relative energy (kJ/mol)
1	C1-S2-C3-O4 0°; S2-C3-C5-O6 -3°; C3-C5-C7-C8 -179°	0.0
2	C1-S2-C3-O4 0°; S2-C3-C5-O6 -2°; C3-C5-C7-C8 -179°	1.3

**CSC(=O)C(=O)CC(C)=O**

conformer	shape	relative energy (kJ/mol)
1	C1-S2-C3-O4 2°; S2-C3-C5-O6 -8°; C3-C5-C7-C8 -63°; C5-C7-C8-C9 157°	0.0
2	C1-S2-C3-O4 -1°; S2-C3-C5-O6 8°; C3-C5-C7-C8 65°; C5-C7-C8-C9 -162°	0.1

**CSC(=O)C(=O)CCl**

conformer	shape	relative energy (kJ/mol)
1	C1-S2-C3-O4 0°; S2-C3-C5-O6 -1°; C3-C5-C7-Cl8 179°	0.0
2	C1-S2-C3-O4 2°; S2-C3-C5-O6 -13°; C3-C5-C7-Cl8 -74°	1.5
3	C1-S2-C3-O4 1°; S2-C3-C5-O6 139°; C3-C5-C7-Cl8 -61°	18.3

**CSC(=O)C(=O)CF**

conformer	shape	relative energy (kJ/mol)
1	C1-S2-C3-O4 0°; S2-C3-C5-O6 0°; C3-C5-C7-F8 179°	0.0
2	C1-S2-C3-O4 -2°; S2-C3-C5-O6 23°; C3-C5-C7-F8 55°	8.5